Computed reaction energies (gas phase, 298.15 K, machine-learned potential, ±0.5 kcal/mol)

reaction: type, heat of reaction (kcal/mol)
CCC(Br)C(=O)OC -> CC=CC(=O)OC + Br: loss of hydrogen bromide, 12.0
CCC(Br)C(C)=O + C -> CC=O + CCC(C)Br: exchange of groups with methane, 6.6